Distorted molecules: calculated positions (Å) and forces (kcal/mol/Å, ±0.2); atoms in the order of the SMILES, hydrogens last

N#Cc1ccc(C(F)(F)F)o1

Energy above the relaxed shape: 117.2 kcal/mol

atom	x (Å)	y (Å)	z (Å)	Fx (kcal/mol/Å)	Fy (kcal/mol/Å)	Fz (kcal/mol/Å)
N1	0.150	3.819	-0.668	32.0	288.1	-74.7
C2	0.010	2.793	-0.373	8.1	-157.2	46.3
C3	-0.093	1.522	-0.149	-101.1	-218.0	21.4
C4	-1.566	0.748	-0.132	262.3	43.8	-0.5
C5	-1.070	-0.513	0.087	-224.8	21.9	1.1
C6	0.133	-0.627	-0.011	330.2	-53.0	27.2
C7	1.092	-1.846	0.256	72.0	120.9	-64.3
F8	0.431	-2.874	0.394	-29.6	-84.6	37.2
F9	2.076	-1.547	1.286	-64.6	-30.8	-58.7
F10	1.847	-2.010	-0.983	-23.2	7.3	65.2
O11	0.960	0.478	-0.077	-109.9	64.1	-17.3
H12	-2.314	1.356	-0.082	-112.6	61.6	6.2
H13	-1.717	-1.251	0.311	-38.8	-64.1	10.9

COC(=O)/C=C(/O)Cc1ccco1

Energy above the relaxed shape: 11.4 kcal/mol

atom	x (Å)	y (Å)	z (Å)	Fx (kcal/mol/Å)	Fy (kcal/mol/Å)	Fz (kcal/mol/Å)
C1	4.225	1.082	-1.276	-32.8	-13.0	10.5
O2	3.482	0.681	-0.074	8.8	10.8	-21.0
C3	2.138	0.824	-0.194	11.6	-9.0	-24.5
O4	1.626	1.199	-1.234	1.2	4.5	5.6
C5	1.498	0.368	1.002	-75.2	-2.4	22.8
C6	0.096	0.317	1.186	124.3	-9.3	10.0
O7	-0.302	-0.100	2.395	66.0	11.5	-0.3
C8	-0.874	0.697	0.198	-59.8	31.8	2.6
C9	-1.963	-0.302	0.035	-5.7	-14.4	6.4
C10	-2.291	-1.122	-0.978	4.9	-6.5	-32.8
C11	-3.391	-1.942	-0.542	-1.8	-0.2	3.9
C12	-3.640	-1.580	0.741	30.8	15.7	-33.3
O13	-2.776	-0.587	1.117	6.4	11.3	1.2
H14	5.247	0.969	-1.020	17.6	-4.4	2.9
H15	3.987	2.091	-1.530	-1.3	17.9	1.6
H16	3.918	0.494	-2.141	3.9	-6.0	6.5
H17	2.128	0.052	1.816	-0.3	0.2	2.2
H18	-1.199	-0.233	2.366	-82.0	-14.0	3.7
H19	-0.449	0.959	-0.753	8.2	-3.1	-4.8
H20	-1.358	1.630	0.596	6.6	-10.7	-8.2
H21	-1.791	-1.119	-1.964	-11.1	-2.1	19.1
H22	-3.942	-2.688	-1.098	4.3	3.6	0.7
H23	-4.365	-1.818	1.439	-24.6	-12.3	25.0

OB(O)CSCOc1ccccc1

Energy above the relaxed shape: 106.4 kcal/mol

atom	x (Å)	y (Å)	z (Å)	Fx (kcal/mol/Å)	Fy (kcal/mol/Å)	Fz (kcal/mol/Å)
O1	1.883	-1.700	0.544	-6.8	52.6	33.3
B2	2.384	-1.163	1.765	0.8	-45.1	-66.0
O3	3.110	-2.135	2.430	20.2	44.3	69.5
C4	2.322	0.389	2.098	-96.9	-91.2	50.1
S5	0.827	1.272	1.875	-26.2	20.6	-53.4
C6	0.954	1.583	0.063	-55.3	-39.0	-7.4
O7	0.604	0.332	-0.801	-33.4	81.9	32.1
C8	-0.806	0.356	-1.053	143.0	-147.9	-85.3
C9	-1.023	-0.783	-2.028	40.9	75.8	27.5
C10	-2.197	-1.048	-2.528	-102.9	74.7	107.7
C11	-3.427	-0.429	-1.778	374.3	50.1	79.3
C12	-3.095	0.409	-0.759	-17.7	70.5	-10.7
C13	-1.756	0.918	-0.434	-107.9	30.4	52.2
H14	1.359	-0.996	0.051	17.2	-27.8	15.1
H15	3.531	-1.806	3.323	-31.4	-21.9	-65.2
H16	3.057	0.894	1.737	110.9	71.9	-52.8
H17	2.307	0.512	3.138	21.0	-2.7	44.1
H18	0.227	2.395	-0.237	26.9	-19.7	7.8
H19	1.951	1.722	-0.241	27.1	14.7	-1.9
H20	-0.211	-1.249	-2.531	25.4	-3.2	7.9
H21	-2.251	-1.870	-3.068	-21.1	-76.6	-70.9
H22	-4.202	-0.646	-2.100	-304.0	-73.6	-108.7
H23	-3.813	1.176	-0.397	-5.3	-31.4	3.3
H24	-1.682	1.665	0.357	1.2	-7.2	-7.5